## Calculated enthalpies of isomers (isolated molecules, 298.15 K)

### C15H25FN2O2S (±1.3 kJ/mol)

{"isomer": "NN([C@H](C(=O)[C@@H]1CCOC1)C1CCC1)[C@@]1(F)CCCSC1", "relative_enthalpy_kj_per_mol": 0}
{"isomer": "NN([C@H](C(=O)[C@H]1CCOC1)C1CCC1)[C@]1(F)CCCSC1", "relative_enthalpy_kj_per_mol": 0}
{"isomer": "NN([C@H](C(=O)[C@H]1CCOC1)C1CCC1)[C@@]1(F)CCCSC1", "relative_enthalpy_kj_per_mol": 5}
{"isomer": "NN([C@H](C(=O)[C@@H]1CCOC1)C1CCC1)[C@]1(F)CCCSC1", "relative_enthalpy_kj_per_mol": 15}

### C12H11NO2 (±3 kJ/mol)

{"isomer": "C/C(=C/c1ccc(C#N)cc1)CC(=O)O", "relative_enthalpy_kj_per_mol": 0}
{"isomer": "CC(=O)O/C(C)=C\\c1ccc(C#N)cc1", "relative_enthalpy_kj_per_mol": 30}
{"isomer": "CC(=O)C/C(O)=C/c1ccc(C#N)cc1", "relative_enthalpy_kj_per_mol": 48}
{"isomer": "Cc1ccc([C@H](O)/C=C/C(=O)C#N)cc1", "relative_enthalpy_kj_per_mol": 118}
{"isomer": "C#CC/C(C)=C\\c1ccc([N+](=O)[O-])cc1", "relative_enthalpy_kj_per_mol": 462}

### C15H19NO2 (±1.2 kJ/mol)

{"isomer": "CC(C)[C@H]1CCC=C[C@@H]1c1ccc([N+](=O)[O-])cc1", "relative_enthalpy_kj_per_mol": 0}
{"isomer": "CC(C)[C@H]1CCC=C[C@H]1c1ccc([N+](=O)[O-])cc1", "relative_enthalpy_kj_per_mol": 8}

### C10H9FN2O2 (±3 kJ/mol)

{"isomer": "N[C@H]1C(=O)NC(=O)[C@@H]1c1ccc(F)cc1", "relative_enthalpy_kj_per_mol": 0}
{"isomer": "Nc1ccc([C@H]2C(=O)NC(=O)[C@@H]2F)cc1", "relative_enthalpy_kj_per_mol": 3}
{"isomer": "NC(=O)/C=N/C(=O)Cc1ccc(F)cc1", "relative_enthalpy_kj_per_mol": 77}
{"isomer": "N#CCN[C@H](C(=O)O)c1ccc(F)cc1", "relative_enthalpy_kj_per_mol": 92}

### C7H8F4O (±0.9 kJ/mol)

{"isomer": "FC/C=C(\\OC(F)(F)F)C1CC1", "relative_enthalpy_kj_per_mol": 0}
{"isomer": "FC/C=C(/OC(F)(F)F)C1CC1", "relative_enthalpy_kj_per_mol": 3}

### C7H15N (±0.8 kJ/mol)

{"isomer": "C/C=N/CC(C)(C)C", "relative_enthalpy_kj_per_mol": 0}
{"isomer": "C/C=N\\CC(C)(C)C", "relative_enthalpy_kj_per_mol": 13}

### C18H28N2OSi (±4 kJ/mol)

{"isomer": "CC[Si](C)(C)[C@H]1CN[C@@H]2CN[C@H](CC(=O)c3ccccc3)[C@@H]21", "relative_enthalpy_kj_per_mol": 0}
{"isomer": "C[Si](C)(C)[C@]12CCNC[C@H]1O[C@@H](/C=C\\c1ccccc1)NC2", "relative_enthalpy_kj_per_mol": 57}

### C6H11N5O2S2 (±3 kJ/mol)

{"isomer": "NCSc1cc(N)c(N)nc1S(N)(=O)=O", "relative_enthalpy_kj_per_mol": 0}
{"isomer": "NS(=O)(=O)[C@H]1C[C@@H](Cn2cncn2)NS1", "relative_enthalpy_kj_per_mol": 75}
{"isomer": "O=S(=O)(Nc1nnsn1)[C@H]1CCCCN1", "relative_enthalpy_kj_per_mol": 111}